Enthalpies of homolysis (calculated, isolated molecules, 298.15 K, ±0.02 eV)

CC(CO)Oc1ccccc1:

| bond | radicals formed | enthalpy of homolysis (eV) |
| --- | --- | --- |
| C-H | CC(CO)Oc1cc[c]cc1 + [H] | 4.932 |
| C-H | CC(CO)Oc1[c]cccc1 + [H] | 4.894 |
| C-H | CC(CO)Oc1c[c]ccc1 + [H] | 4.876 |
| O-H | CC(C[O])Oc1ccccc1 + [H] | 4.631 |
| C-H | [CH2]C(CO)Oc1ccccc1 + [H] | 4.426 |
| C-O | CC([O])CO + [c]1ccccc1 | 4.413 |
| C-H | C[C](CO)Oc1ccccc1 + [H] | 4.210 |
| C-H | CC([CH]O)Oc1ccccc1 + [H] | 4.203 |
| C-O | [CH2]C(C)Oc1ccccc1 + [OH] | 4.166 |
| C-C | [CH3] + OC[CH]Oc1ccccc1 | 3.844 |
| C-C | C[CH]Oc1ccccc1 + [CH2]O | 3.685 |
| C-O | C[CH]CO + [O]c1ccccc1 | 3.004 |

CC(CO)P(C)C:

| bond | radicals formed | enthalpy of homolysis (eV) |
| --- | --- | --- |
| O-H | CC(C[O])P(C)C + [H] | 4.560 |
| C-H | [CH2]C(CO)P(C)C + [H] | 4.308 |
| C-H | [CH2]P(C)C(C)CO + [H] | 4.266 |
| C-H | C[C](CO)P(C)C + [H] | 4.092 |
| C-H | CC([CH]O)P(C)C + [H] | 4.066 |
| C-O | [CH2]C(C)P(C)C + [OH] | 4.029 |
| C-C | [CH3] + CP(C)[CH]CO | 3.658 |
| C-C | C[CH]P(C)C + [CH2]O | 3.524 |
| C-P | C[P]C(C)CO + [CH3] | 3.243 |
| C-P | C[CH]CO + C[P]C | 3.079 |

CC(CO)S(C)(=O)=O:

| bond | radicals formed | enthalpy of homolysis (eV) |
| --- | --- | --- |
| O-H | CC(C[O])S(C)(=O)=O + [H] | 4.635 |
| C-H | [CH2]S(=O)(=O)C(C)CO + [H] | 4.541 |
| C-H | [CH2]C(CO)S(C)(=O)=O + [H] | 4.392 |
| C-H | C[C](CO)S(C)(=O)=O + [H] | 4.267 |
| C-O | [CH2]C(C)S(C)(=O)=O + [OH] | 4.119 |
| C-H | CC([CH]O)S(C)(=O)=O + [H] | 3.995 |
| C-C | [CH3] + CS(=O)(=O)[CH]CO | 3.960 |
| C-C | C[CH]S(C)(=O)=O + [CH2]O | 3.840 |
| C-S | C[CH]CO + C[S](=O)=O | 3.177 |
| C-S | CC(CO)[S](=O)=O + [CH3] | 3.100 |